Vibrations, computed (isolated molecules, harmonic)

C#C[C@](O)(C#N)CC(F)(F)F, C6H4F3NO

Harmonic vibrations (cm^-1): 13, 98, 111, 128, 164, 198, 242, 313, 332, 346, 357, 462, 516, 538, 545, 569, 623, 678, 690, 704, 737, 872, 903, 1048, 1061, 1114, 1201, 1226, 1294, 1331, 1376, 1416, 1476, 2184, 2291, 3096, 3159, 3459, 3814
Zero-point energy: 58.2 kcal/mol
Entropy at 298.15 K (vibrations below 60 cm^-1 counted as 60): 427.5 J/(mol K)
Rotational constants (GHz): 1.502, 0.893, 0.775

C#C[C@](O)(C#N)CS(C)(=O)=O, C6H7NO3S

Harmonic vibrations (cm^-1): 51, 109, 116, 125, 168, 205, 228, 250, 273, 306, 364, 373, 431, 475, 505, 533, 568, 592, 636, 674, 692, 709, 745, 790, 887, 983, 986, 1049, 1059, 1135, 1177, 1246, 1285, 1361, 1373, 1430, 1456, 1464, 1467, 2191, 2285, 3063, 3078, 3146, 3167, 3186, 3460, 3651
Zero-point energy: 79.3 kcal/mol
Entropy at 298.15 K (vibrations below 60 cm^-1 counted as 60): 440.9 J/(mol K)
Rotational constants (GHz): 1.631, 0.722, 0.642

C#C[C@](O)(C#N)C[S@](C)=O, C6H7NO2S

Harmonic vibrations (cm^-1): 51, 91, 115, 126, 175, 205, 227, 261, 289, 325, 366, 425, 445, 504, 565, 601, 662, 670, 687, 704, 719, 739, 885, 953, 969, 1035, 1060, 1091, 1138, 1236, 1270, 1338, 1430, 1453, 1474, 1489, 2189, 2284, 3045, 3062, 3138, 3153, 3161, 3459, 3555
Zero-point energy: 75.5 kcal/mol
Entropy at 298.15 K (vibrations below 60 cm^-1 counted as 60): 432.2 J/(mol K)
Rotational constants (GHz): 1.867, 0.806, 0.719

C#CCC(O)(C#N)C#N, C6H4N2O

Harmonic vibrations (cm^-1): 75, 108, 126, 177, 183, 259, 331, 362, 398, 443, 501, 516, 570, 619, 663, 692, 742, 915, 960, 1049, 1098, 1141, 1280, 1330, 1412, 1472, 2183, 2293, 2307, 3071, 3125, 3458, 3756
Zero-point energy: 53.8 kcal/mol
Entropy at 298.15 K (vibrations below 60 cm^-1 counted as 60): 391.9 J/(mol K)
Rotational constants (GHz): 2.529, 1.298, 1.061

C#CC[C@](O)(C#N)C(C)=O, C7H7NO2

Harmonic vibrations (cm^-1): 75, 78, 102, 128, 135, 182, 238, 316, 326, 363, 410, 453, 478, 505, 563, 582, 636, 659, 674, 710, 907, 959, 988, 1012, 1043, 1109, 1164, 1214, 1302, 1344, 1403, 1424, 1465, 1482, 1488, 1789, 2184, 2283, 3049, 3065, 3115, 3125, 3172, 3461, 3666
Zero-point energy: 78.4 kcal/mol
Entropy at 298.15 K (vibrations below 60 cm^-1 counted as 60): 424.4 J/(mol K)
Rotational constants (GHz): 1.806, 1.134, 0.993

C#CC[C@](O)(C#N)C(F)(F)F, C6H4F3NO

Harmonic vibrations (cm^-1): 45, 81, 107, 134, 192, 224, 268, 326, 327, 361, 382, 414, 444, 470, 552, 568, 636, 661, 675, 686, 759, 877, 978, 1056, 1099, 1150, 1226, 1241, 1262, 1338, 1368, 1390, 1481, 2192, 2295, 3076, 3126, 3463, 3811
Zero-point energy: 58.2 kcal/mol
Entropy at 298.15 K (vibrations below 60 cm^-1 counted as 60): 426.2 J/(mol K)
Rotational constants (GHz): 1.375, 1.067, 0.901